## Conformers, calculated (gas phase, atoms numbered as in the SMILES, hydrogens last, machine-learned potential, ±0.4 kJ/mol)

### CO[C@]1(C(=O)N[C@H]2Cc3ccccc3CS2)CCCOC1

| conformer | shape | relative energy (kJ/mol) |
| --- | --- | --- |
| 1 | C1-O2-C3-C4 78°; O2-C3-C4-O5 -161°; C3-C4-N6-C7 179°; C4-N6-C7-C8 90°; O2 on C3 axial; C4 on C3 equatorial | 0.0 |
| 2 | C1-O2-C3-C4 69°; O2-C3-C4-O5 -143°; C3-C4-N6-C7 175°; C4-N6-C7-C8 137°; O2 on C3 equatorial; C4 on C3 axial | 1.0 |
| 3 | C1-O2-C3-C4 78°; O2-C3-C4-O5 -41°; C3-C4-N6-C7 -176°; C4-N6-C7-C8 -65°; O2 on C3 equatorial; C4 on C3 axial; hydrogen bond N6-H···O20 1.95 Å | 4.5 |
| 4 | C1-O2-C3-C4 72°; O2-C3-C4-O5 -149°; C3-C4-N6-C7 177°; C4-N6-C7-C8 83° | 8.3 |
| 5 | C1-O2-C3-C4 73°; O2-C3-C4-O5 -152°; C3-C4-N6-C7 168°; C4-N6-C7-C8 154° | 9.3 |

### CO[C@]1(C(=O)N[C@@H]2Cc3ccccc3CS2)CCCOC1

| conformer | shape | relative energy (kJ/mol) |
| --- | --- | --- |
| 1 | C1-O2-C3-C4 68°; O2-C3-C4-O5 -142°; C3-C4-N6-C7 169°; C4-N6-C7-C8 -71°; O2 on C3 equatorial; C4 on C3 axial | 0.0 |
| 2 | C1-O2-C3-C4 66°; O2-C3-C4-O5 -137°; C3-C4-N6-C7 -171°; C4-N6-C7-C8 -164°; O2 on C3 equatorial; C4 on C3 axial | 3.5 |
| 3 | C1-O2-C3-C4 -69°; O2-C3-C4-O5 148°; C3-C4-N6-C7 -174°; C4-N6-C7-C8 -80°; O2 on C3 equatorial; C4 on C3 axial | 14.4 |
| 4 | C1-O2-C3-C4 -75°; O2-C3-C4-O5 164°; C3-C4-N6-C7 -175°; C4-N6-C7-C8 -73° | 20.6 |
| 5 | C1-O2-C3-C4 70°; O2-C3-C4-O5 -149°; C3-C4-N6-C7 -175°; C4-N6-C7-C8 -142° | 28.9 |

### CO[C@]1(C(=O)Nc2ccc(C)cc2)CNOC[C@H](C(=O)CO)C1

| conformer | shape | relative energy (kJ/mol) |
| --- | --- | --- |
| 1 | C1-O2-C3-C4 -65°; O2-C3-C4-O5 136°; C3-C4-N6-C7 180°; C4-N6-C7-C8 9°; C17-C18-C19-O20 -37°; hydrogen bond O22-H···O20 2.05 Å | 0.0 |
| 2 | C1-O2-C3-C4 64°; O2-C3-C4-O5 -136°; C3-C4-N6-C7 179°; C4-N6-C7-C8 -3°; C17-C18-C19-O20 -118°; hydrogen bond O22-H···O20 2.01 Å | 3.0 |
| 3 | C1-O2-C3-C4 87°; O2-C3-C4-O5 -170°; C3-C4-N6-C7 177°; C4-N6-C7-C8 -175°; C17-C18-C19-O20 -17°; hydrogen bond N6-H···O2 2.05 Å; hydrogen bond N15-H···O20 2.11 Å; hydrogen bond O22-H···O20 2.05 Å | 9.8 |
| 4 | C1-O2-C3-C4 -156°; O2-C3-C4-O5 48°; C3-C4-N6-C7 -172°; C4-N6-C7-C8 158°; C17-C18-C19-O20 -36°; hydrogen bond O22-H···O20 2.05 Å | 14.5 |
| 5 | C1-O2-C3-C4 69°; O2-C3-C4-O5 -147°; C3-C4-N6-C7 177°; C4-N6-C7-C8 -176°; C17-C18-C19-O20 147°; hydrogen bond N15-H···O5 2.28 Å; hydrogen bond O22-H···O20 2.01 Å | 18.7 |

### CO[C@]1(C(=O)Nc2ccncn2)CCS[C@H]([C@@H](O)n2ccnc2)C1

| conformer | shape | relative energy (kJ/mol) |
| --- | --- | --- |
| 1 | C1-O2-C3-C4 70°; O2-C3-C4-O5 -149°; C3-C4-N6-C7 173°; C4-N6-C7-C8 -1°; S15-C16-C17-O18 63°; O2 on C3 equatorial; C4 on C3 axial; C17 on C16 equatorial | 0.0 |
| 2 | C1-O2-C3-C4 -70°; O2-C3-C4-O5 150°; C3-C4-N6-C7 -177°; C4-N6-C7-C8 2°; S15-C16-C17-O18 53°; O2 on C3 equatorial; C4 on C3 axial; C17 on C16 equatorial | 3.4 |
| 3 | C1-O2-C3-C4 70°; O2-C3-C4-O5 -149°; C3-C4-N6-C7 177°; C4-N6-C7-C8 -2°; S15-C16-C17-O18 176°; O2 on C3 equatorial; C4 on C3 axial; C17 on C16 equatorial | 5.4 |
| 4 | C1-O2-C3-C4 -71°; O2-C3-C4-O5 150°; C3-C4-N6-C7 -176°; C4-N6-C7-C8 1°; S15-C16-C17-O18 -61° | 9.5 |
| 5 | C1-O2-C3-C4 71°; O2-C3-C4-O5 -151°; C3-C4-N6-C7 177°; C4-N6-C7-C8 -2°; S15-C16-C17-O18 -58°; O2 on C3 equatorial; C4 on C3 axial; C17 on C16 equatorial | 12.8 |

### COC1(C(=O)Nc2cnc(C(=O)[N+](=O)[O-])c(NC(C)=O)n2)CCC1

| conformer | shape | relative energy (kJ/mol) |
| --- | --- | --- |
| 1 | C1-O2-C3-C4 -75°; O2-C3-C4-O5 154°; C3-C4-N6-C7 -177°; C4-N6-C7-C8 4°; N9-C10-C11-O12 178°; hydrogen bond N17-H···O12 1.94 Å | 0.0 |
| 2 | C1-O2-C3-C4 74°; O2-C3-C4-O5 -153°; C3-C4-N6-C7 178°; C4-N6-C7-C8 -2°; N9-C10-C11-O12 -180°; hydrogen bond N17-H···O12 1.93 Å | 0.1 |
| 3 | C1-O2-C3-C4 73°; O2-C3-C4-O5 -157°; C3-C4-N6-C7 178°; C4-N6-C7-C8 -3°; N9-C10-C11-O12 -179°; hydrogen bond N17-H···O12 1.94 Å | 5.7 |
| 4 | C1-O2-C3-C4 74°; O2-C3-C4-O5 -157°; C3-C4-N6-C7 177°; C4-N6-C7-C8 -2°; N9-C10-C11-O12 180°; hydrogen bond N17-H···O12 1.93 Å | 5.8 |

### COC1(C(=O)Nc2nnsn2)CC1

| conformer | shape | relative energy (kJ/mol) |
| --- | --- | --- |
| 1 | C1-O2-C3-C4 83°; O2-C3-C4-O5 -169°; C3-C4-N6-C7 178°; C4-N6-C7-N8 -175° | 0.0 |
| 2 | C1-O2-C3-C4 -83°; O2-C3-C4-O5 171°; C3-C4-N6-C7 -175°; C4-N6-C7-N8 -27° | 7.0 |
| 3 | C1-O2-C3-C4 72°; O2-C3-C4-O5 -143°; C3-C4-N6-C7 27°; C4-N6-C7-N8 -162° | 16.6 |
| 4 | C1-O2-C3-C4 -73°; O2-C3-C4-O5 2°; C3-C4-N6-C7 -179°; C4-N6-C7-N8 -179° | 23.9 |